Calculated positions (Å), relaxed positions (Å), forces (kcal/mol/Å, ±0.2) and work on the way back, half of force times distance (kcal/mol), distorted molecules. Atoms in the order of the SMILES, hydrogens last

**CO/C=C/[C@@H](C=O)S(C)(=O)=O**

{"atoms": ["C", "O", "C", "C", "C", "C", "O", "S", "C", "O", "O", "H", "H", "H", "H", "H", "H", "H", "H", "H", "H"],
 "positions": [[-1.71, -0.807, -2.619], [-0.387, -0.236, -2.937], [0.23, 0.096, -1.828], [-0.44, 0.467, -0.676], [0.429, 1.16, 0.372], [-0.292, 1.733, 1.546], [-1.492, 1.432, 1.896], [1.599, 0.091, 1.118], [0.711, -1.383, 1.662], [2.518, -0.464, 0.45], [1.977, 0.749, 2.566], [-2.004, -1.392, -3.44], [-2.231, -0.302, -2.392], [-1.665, -1.684, -1.921], [1.273, 0.574, -2.068], [-1.393, -0.128, -0.333], [1.088, 2.088, 0.082], [0.04, 2.596, 2.23], [0.298, -1.876, 0.882], [0.005, -0.848, 2.35], [1.255, -2.006, 2.499]],
 "relaxed_positions": [[-1.661, -0.907, -2.62], [-0.349, -0.413, -2.831], [0.217, 0.216, -1.788], [-0.319, 0.424, -0.58], [0.442, 1.14, 0.482], [-0.442, 1.744, 1.561], [-1.573, 1.374, 1.755], [1.647, 0.081, 1.324], [0.697, -1.315, 1.836], [2.607, -0.349, 0.353], [2.077, 0.795, 2.494], [-1.963, -1.372, -3.553], [-2.345, -0.094, -2.372], [-1.67, -1.645, -1.817], [1.217, 0.547, -2.033], [-1.31, 0.089, -0.314], [1.104, 1.918, 0.09], [0.027, 2.519, 2.182], [0.366, -1.858, 0.957], [-0.142, -0.976, 2.439], [1.375, -1.921, 2.433]],
 "forces": [[506.7, -513.0, -204.7], [-41.8, -53.6, -3.5], [24.1, 94.3, 18.4], [12.9, -45.0, 14.2], [9.5, 38.0, -10.7], [-130.9, 30.4, 85.5], [91.2, 0.7, -45.4], [-245.8, 125.7, 422.3], [-1.5, 66.6, 126.3], [340.4, -141.7, -276.4], [-32.9, -34.3, -136.8], [-9.0, 3.4, -40.3], [-486.5, 492.1, 212.8], [14.0, 27.2, 4.7], [-43.7, -28.4, 14.1], [44.5, 43.6, -12.8], [-24.3, -41.7, -7.1], [19.7, -30.4, -37.2], [-30.1, -40.1, -49.8], [-12.7, -23.9, -19.3], [-3.9, 30.0, -54.5]],
 "work": [[38.2], [3.8], [5.9], [2.4], [-0.9], [10.6], [-0.5], [37.0], [13.3], [20.4], [2.5], [2.1], [81.0], [0.7], [1.9], [6.5], [3.3], [1.9], [-3.3], [1.6], [2.8]]}

Sum of the work: 231.2 kcal/mol. Energy above the relaxed shape: 201.8 kcal/mol

**C1CC([C@H]2CC[C@@H]([C@@H]3CO3)CC2)C1**

{"atoms": ["C", "C", "C", "C", "C", "C", "C", "C", "C", "O", "C", "C", "C", "H", "H", "H", "H", "H", "H", "H", "H", "H", "H", "H", "H", "H", "H", "H", "H", "H", "H", "H", "H"],
 "positions": [[2.54, -2.241, 1.733], [1.039, -2.361, 1.675], [0.965, -0.908, 0.877], [-0.014, 0.166, 1.55], [0.404, 1.419, 0.56], [0.06, 1.563, -0.685], [-1.441, 1.079, -1.082], [-1.957, 1.229, -2.393], [-0.861, 1.131, -3.494], [-1.303, 2.48, -3.083], [-1.827, -0.17, -0.323], [-1.417, -0.12, 1.143], [2.575, -0.779, 1.505], [2.776, -2.711, 0.605], [2.873, -2.759, 2.522], [0.543, -3.1, 1.196], [0.433, -2.17, 2.662], [0.959, -1.158, -0.187], [0.007, 0.151, 2.52], [1.632, 1.69, 0.912], [-0.107, 2.207, 1.032], [0.603, 0.58, -1.085], [0.254, 2.738, -1.255], [-1.861, 1.976, -0.602], [-2.826, 1.086, -2.747], [0.007, 1.002, -3.405], [-1.362, 0.825, -4.437], [-1.191, -0.833, -1.024], [-2.785, -0.52, -0.495], [-1.585, -1.093, 1.349], [-2.252, 0.574, 1.555], [3.266, -0.42, 0.457], [2.591, -0.263, 2.409]],
 "relaxed_positions": [[2.473, -2.324, 1.594], [0.933, -2.281, 1.681], [0.975, -0.92, 0.946], [0.004, 0.165, 1.375], [0.334, 1.517, 0.739], [0.024, 1.545, -0.756], [-1.44, 1.197, -1.003], [-1.853, 1.252, -2.451], [-0.933, 1.071, -3.574], [-1.42, 2.371, -3.227], [-1.767, -0.175, -0.415], [-1.448, -0.221, 1.076], [2.457, -0.795, 1.373], [2.802, -2.846, 0.698], [3.023, -2.71, 2.45], [0.37, -3.094, 1.228], [0.598, -2.146, 2.711], [0.926, -1.092, -0.131], [0.111, 0.265, 2.461], [1.386, 1.758, 0.908], [-0.252, 2.296, 1.235], [0.662, 0.822, -1.27], [0.248, 2.526, -1.176], [-2.051, 1.941, -0.476], [-2.893, 0.99, -2.628], [0.122, 0.921, -3.388], [-1.307, 0.68, -4.512], [-1.193, -0.936, -0.951], [-2.822, -0.409, -0.575], [-1.658, -1.215, 1.478], [-2.112, 0.477, 1.596], [3.165, -0.371, 0.664], [2.537, -0.258, 2.321]],
 "forces": [[-43.3, -35.4, -146.6], [-38.0, 114.8, 50.0], [35.4, -38.5, 104.9], [27.0, -6.3, -266.1], [102.8, 39.0, 316.5], [-25.2, -54.0, -295.6], [-14.2, 87.0, 117.6], [250.2, 53.3, -56.9], [-358.7, 70.8, -41.9], [-22.8, -59.6, 8.1], [105.8, 9.6, -62.0], [-59.3, 44.6, -26.5], [-18.4, 12.7, -138.2], [6.4, 13.2, 74.0], [57.4, -36.0, 60.5], [-24.4, -62.7, -34.4], [33.5, -10.8, -30.4], [-3.7, 19.4, 4.6], [26.8, 19.5, 123.9], [-76.5, -17.4, -36.5], [-12.1, 39.2, 38.4], [0.5, 52.9, -29.9], [-5.4, -92.3, 38.0], [-25.3, -3.6, 16.5], [-149.2, -25.3, -40.6], [286.0, -53.0, 42.7], [21.7, 7.3, 7.8], [-13.5, -8.6, 38.8], [-49.8, -6.1, 0.8], [-25.9, -73.1, 45.4], [37.9, -25.3, 3.2], [-32.5, -14.0, 89.9], [6.9, 38.8, 23.8]],
 "work": [[13.1], [6.8], [4.0], [23.5], [26.6], [11.4], [9.8], [15.3], [12.5], [4.0], [6.0], [-0.4], [10.1], [2.6], [1.2], [1.4], [1.9], [0.8], [-1.1], [8.9], [6.5], [9.2], [11.3], [3.5], [3.8], [19.0], [-0.2], [1.9], [0.6], [8.3], [3.9], [10.6], [-1.1]]}

Sum of the work: 235.6 kcal/mol. Energy above the relaxed shape: 236.4 kcal/mol

**O=C(O)C1CC1**

{"atoms": ["O", "C", "O", "C", "C", "C", "H", "H", "H", "H", "H", "H"],
 "positions": [[-0.54, 1.513, 1.245], [-0.153, 1.2, -0.033], [-0.053, 2.174, -0.845], [0.163, -0.147, -0.595], [-0.545, -1.207, 0.103], [0.659, -1.04, 0.616], [-0.353, 2.948, -0.507], [0.43, 0.042, -1.463], [-0.698, -2.123, -0.632], [-1.291, -1.102, 0.852], [1.029, -0.583, 1.472], [1.619, -1.637, 0.046]],
 "relaxed_positions": [[-0.588, 1.482, 1.125], [-0.228, 1.237, 0.0], [-0.139, 2.185, -0.955], [0.16, -0.094, -0.5], [-0.574, -1.275, 0.093], [0.834, -1.014, 0.492], [-0.412, 3.01, -0.537], [0.461, -0.142, -1.533], [-0.779, -2.097, -0.573], [-1.344, -1.035, 0.81], [1.002, -0.601, 1.475], [1.608, -1.657, 0.104]],
 "forces": [[42.5, -50.2, -140.9], [-57.3, 3.3, 187.1], [42.6, -47.4, -101.7], [-68.8, 70.7, 239.0], [-146.1, -119.2, -83.0], [250.2, -34.8, -76.1], [-30.8, 80.1, 48.8], [65.6, -5.6, -188.0], [2.2, 39.5, 44.3], [-30.8, 18.7, -8.6], [-7.2, 20.1, 32.3], [-62.1, 24.9, 46.7]],
 "work": [[8.2], [5.3], [3.5], [13.3], [6.6], [26.2], [2.7], [8.1], [1.7], [1.6], [0.0], [1.4]]}

Sum of the work: 78.6 kcal/mol. Energy above the relaxed shape: 83.2 kcal/mol

**CC#C/C=C\C=N/C(C)C**

{"atoms": ["C", "C", "C", "C", "C", "C", "N", "C", "C", "C", "H", "H", "H", "H", "H", "H", "H", "H", "H", "H", "H", "H", "H"],
 "positions": [[3.881, 0.967, 3.029], [2.605, 0.457, 2.679], [1.447, 0.1, 2.41], [0.158, -0.475, 2.242], [-0.413, -0.452, 1.004], [0.343, 0.022, -0.312], [-0.181, -0.009, -1.434], [-1.464, -0.426, -1.743], [-2.536, 0.598, -1.623], [-1.458, -0.875, -3.159], [4.625, 0.088, 3.384], [3.853, 1.702, 3.804], [4.384, 1.386, 2.219], [-0.352, -0.846, 2.939], [-1.437, -0.943, 0.941], [1.217, 0.502, -0.036], [-1.772, -1.261, -1.089], [-3.55, 0.351, -1.861], [-2.33, 1.52, -2.244], [-2.579, 1.002, -0.611], [-2.379, -1.45, -3.475], [-0.622, -1.755, -3.229], [-1.246, -0.152, -3.898]],
 "relaxed_positions": [[3.901, 0.958, 3.047], [2.57, 0.458, 2.727], [1.47, 0.039, 2.45], [0.171, -0.473, 2.173], [-0.408, -0.485, 0.955], [0.249, 0.058, -0.231], [-0.188, 0.1, -1.433], [-1.499, -0.457, -1.752], [-2.542, 0.642, -1.599], [-1.454, -0.98, -3.178], [4.539, 0.15, 3.399], [3.849, 1.714, 3.829], [4.367, 1.404, 2.17], [-0.372, -0.878, 3.016], [-1.402, -0.899, 0.873], [1.228, 0.496, -0.056], [-1.755, -1.289, -1.088], [-3.524, 0.282, -1.905], [-2.272, 1.492, -2.225], [-2.601, 0.986, -0.567], [-2.414, -1.417, -3.456], [-0.682, -1.74, -3.284], [-1.226, -0.165, -3.864]],
 "forces": [[55.4, -58.7, 36.7], [-87.6, -24.2, -16.8], [65.0, 8.6, 32.4], [83.0, 80.6, -171.8], [-5.8, -19.2, -23.0], [-86.0, -31.8, 96.5], [44.3, 46.5, -36.0], [-50.2, -41.8, -5.8], [7.5, 81.1, 15.6], [23.7, -123.5, -19.0], [-40.9, 42.5, -13.5], [-3.7, 7.8, 14.0], [16.4, 18.1, -34.7], [-85.1, -65.4, 138.7], [33.1, 19.3, -3.9], [48.9, 14.8, -7.0], [1.4, -1.8, -6.8], [-7.1, -22.8, -8.0], [2.5, -23.3, 9.1], [0.7, -1.2, 5.2], [14.5, 20.9, 12.5], [-38.2, 49.7, -3.4], [8.2, 23.7, -11.0]],
 "work": [[1.1], [1.1], [1.1], [6.5], [0.9], [7.4], [2.4], [1.6], [1.9], [6.7], [3.0], [0.2], [0.9], [7.2], [1.1], [0.3], [0.0], [0.9], [0.5], [0.1], [0.2], [1.6], [-0.3]]}

Sum of the work: 46.6 kcal/mol. Energy above the relaxed shape: 46.8 kcal/mol